## Computed effects of one substituent (gas phase, 298.15 K, from a machine-learned potential, ±2 kJ/mol)

### Bond dissociation enthalpy

substituent,molecule,product,bond dissociation enthalpy (kJ/mol)
2-hydroxyethyl,N#CCCCCCCO,N#CC[CH]CCCCO + [H],414
methoxycarbonyl,COC(=O)CCCCC#N,COC(=O)CC[CH]CC#N + [H],417
carbamoyl,N#CCCCCC(N)=O,N#CC[CH]CCC(N)=O + [H],418
methylsulfonyl,CS(=O)(=O)CCCCC#N,CS(=O)(=O)CC[CH]CC#N + [H],418
tert-butyl,CC(C)(C)CCCCC#N,CC(C)(C)CC[CH]CC#N + [H],419
carboxy,N#CCCCCC(=O)O,N#CC[CH]CCC(=O)O + [H],419
allyl,C=CCCCCCC#N,C=CCCC[CH]CC#N + [H],419
H,CCCCC#N,CC[CH]CC#N + [H],420
chloro,N#CCCCCCl,N#CC[CH]CCCl + [H],420
cyano,N#CCCCCC#N,N#CC[CH]CCC#N + [H],421
fluoro,N#CCCCCF,N#CC[CH]CCF + [H],421
trifluoromethyl,N#CCCCCC(F)(F)F,N#CC[CH]CCC(F)(F)F + [H],421

substituent,molecule,product,bond dissociation enthalpy (kJ/mol)
dimethylphosphino,C=CCc1ccc(P(C)C)o1,C=CCc1[c]cc(P(C)C)o1 + [H],501
hydroxymethyl,C=CCc1ccc(CO)o1,C=CCc1[c]cc(CO)o1 + [H],501
propargyl,C#CCc1ccc(CC=C)o1,C#CCc1c[c]c(CC=C)o1 + [H],501
H,2-allylfuran (C=CCc1ccco1),C=CCc1[c]cco1 + [H],502
allyl,C=CCc1ccc(CC=C)o1,C=CCc1[c]cc(CC=C)o1 + [H],502
2-furyl,C=CCc1ccc(-c2ccco2)o1,C=CCc1[c]cc(-c2ccco2)o1 + [H],502
formyl,C=CCc1ccc(C=O)o1,C=CCc1[c]cc(C=O)o1 + [H],503

### Deprotonation enthalpy

substituent,molecule,product,deprotonation enthalpy (kJ/mol)
carbamoyl,CCCOC(=O)CC(N)=O,CCCOC(=O)[CH-]C(N)=O,1441
dimethoxyphosphoryl,CCCOC(=O)CP(=O)(OC)OC,CCCOC(=O)[CH-]P(=O)(OC)OC,1462
ethynyl,C#CCC(=O)OCCC,C#C[CH-]C(=O)OCCC,1474
isopropenyl,C=C(C)CC(=O)OCCC,C=C(C)[CH-]C(=O)OCCC,1494
azido,CCCOC(=O)CN=[N+]=[N-],CCCOC(=O)[CH-]N=[N+]=[N-],1496
mercapto,CCCOC(=O)CS,CCCOC(=O)[CH-]S,1503
nitrosooxy,CCCOC(=O)CON=O,CCCOC(=O)[CH-]ON=O,1505
methylthio,CCCOC(=O)CSC,CCCOC(=O)[CH-]SC,1505
bromo,CCCOC(=O)CBr,CCCOC(=O)[CH-]Br,1508
acetoxy,CCCOC(=O)COC(C)=O,CCCOC(=O)[CH-]OC(C)=O,1530
fluoro,CCCOC(=O)CF,CCCOC(=O)[CH-]F,1546
amino,CCCOC(=O)CN,CCCOC(=O)[CH-]N,1553